Star of single atoms of H, H20, computed

Start (Å):
H (-0.41, 2.90, 0.04); H (-0.77, 1.79, 0.06); H (-1.01, 0.69, 0.01); H (-1.40, -0.37, -0.05); H (-1.86, -1.50, -0.01); H (-2.27, -2.62, -0.09); H (-1.13, -2.33, -0.09); H (-0.06, -1.63, 0.01); H (0.89, -0.98, -0.04); H (1.80, -0.23, -0.00); H (2.84, 0.47, 0.03); H (3.83, 1.11, 0.09); H (1.79, 1.25, 0.11); H (0.60, 1.31, -0.12); H (-1.81, 1.30, -0.12); H (-2.91, 1.32, -0.04); H (-2.86, 0.49, -0.01); H (0.95, -2.24, -0.07); H (1.90, -3.02, 0.09); H (1.83, -1.60, 0.12)

Relaxed: 10 H2 (hydrogen)
Energy released: 19.0 eV, ±2%